## Electron affinities of radicals, calculated (gas phase, 298.15 K, machine-learned potential, ±2 kJ/mol)

radical: anion; electron affinity (kJ/mol)
CCC1=C[N]c2cc(C)ccc21: CCc1c[n-]c2cc(C)ccc12; 219
CCC1=C[N]c2cc(C3CC3)ccc21: CCc1c[n-]c2cc(C3CC3)ccc12; 219
CCC1=C[N]c2cc(CO)ccc21: CCc1c[n-]c2cc(CO)ccc12; 243
CCc1c[nH]c2cc(C[O])ccc12: CCc1c[nH]c2cc(C[O-])ccc12; 203
CCC1=C[N]c2cc(Cl)ccc21: CCc1c[n-]c2cc(Cl)ccc12; 249